Calculated enthalpies of isomers (gas phase, 298.15 K)

C11H14F3N (±0.7 kcal/mol):

{"isomer": "CN(C)CCc1ccc(C(F)(F)F)cc1", "delta_h_relative_to_the_lowest_isomer_listed_kcal_per_mol": 12.1}
{"isomer": "CC(C)CNc1cccc(C(F)(F)F)c1", "delta_h_relative_to_the_lowest_isomer_listed_kcal_per_mol": 0.0}
{"isomer": "CN(C)CCc1cccc(C(F)(F)F)c1", "delta_h_relative_to_the_lowest_isomer_listed_kcal_per_mol": 12.2}

C9H16BNO2Si (±0.6 kcal/mol):

{"isomer": "C=Cc1cc[nH]c1B(O)O[Si](C)(C)C", "delta_h_relative_to_the_lowest_isomer_listed_kcal_per_mol": 12.8}
{"isomer": "Cc1ccc(B(O)O[Si](C)(C)C)cn1", "delta_h_relative_to_the_lowest_isomer_listed_kcal_per_mol": 0.0}
{"isomer": "C=CC[Si](C)(C)n1ccc(B(O)O)c1", "delta_h_relative_to_the_lowest_isomer_listed_kcal_per_mol": 31.1}

C11H8N2O4 (±0.3 kcal/mol):

{"isomer": "N#C/C(O)=C/C(=O)Cc1ccc([N+](=O)[O-])cc1", "delta_h_relative_to_the_lowest_isomer_listed_kcal_per_mol": 0.0}
{"isomer": "N#C/C(O)=C\\C(=O)Cc1ccc([N+](=O)[O-])cc1", "delta_h_relative_to_the_lowest_isomer_listed_kcal_per_mol": 9.3}

CH3BClF (±0.2 kcal/mol):

{"isomer": "FCBCl", "delta_h_relative_to_the_lowest_isomer_listed_kcal_per_mol": 19.2}
{"isomer": "FBCCl", "delta_h_relative_to_the_lowest_isomer_listed_kcal_per_mol": 0.0}